Computed bonds broken and formed (isolated molecules, 298.15 K, bond dissociation enthalpies in kcal/mol, ±0.5 kcal/mol)

O=C(CO)CCO + C → CC(O)CC(=O)CO + [H][H]; broken C-H in O=C(CO)CCO 94.7, C-H in C 104.7; formed C-C in CC(O)CC(=O)CO 84.9, H-H in [H][H] 104.1; ΔH 199.4 - 189.0 = 10.4 kcal/mol